Bond strengths (computed, isolated molecules, 298.15 K, ±0.6 kcal/mol):

C=Cc1cccc2ccc(S(C)(=O)=O)cc12:

bond	radicals formed	bond dissociation enthalpy (kcal/mol)
C-S	C=Cc1cccc2ccc([S](=O)=O)cc12 + [CH3]	71.8
C-S	C=Cc1cccc2cc[c]cc12 + C[S](=O)=O	83.6
C-H	C=[C]c1cccc2ccc(S(C)(=O)=O)cc12 + [H]	99.3
C-H	[CH2]S(=O)(=O)c1ccc2cccc(C=C)c2c1 + [H]	104.2
C-H	[CH]=Cc1cccc2ccc(S(C)(=O)=O)cc12 + [H]	111.5
C-H	C=Cc1c[c]cc2ccc(S(C)(=O)=O)cc12 + [H]	112.8
C-H	C=Cc1[c]ccc2ccc(S(C)(=O)=O)cc12 + [H]	113.0
C-H	C=Cc1cccc2[c]cc(S(C)(=O)=O)cc12 + [H]	113.4
C-H	C=Cc1cccc2ccc(S(C)(=O)=O)[c]c12 + [H]	113.5
C-H	C=Cc1cc[c]c2ccc(S(C)(=O)=O)cc12 + [H]	113.6
C-H	C=Cc1cccc2c[c]c(S(C)(=O)=O)cc12 + [H]	114.5
C-C	[CH]=C + CS(=O)(=O)c1ccc2ccc[c]c2c1	115.6

C=Cc1cccc2ccc(S)cc12:

bond	radicals formed	bond dissociation enthalpy (kcal/mol)
S-H	C=Cc1cccc2ccc([S])cc12 + [H]	79.4
C-S	C=Cc1cccc2cc[c]cc12 + [SH]	88.0
C-H	C=[C]c1cccc2ccc(S)cc12 + [H]	99.0
C-H	[CH]=Cc1cccc2ccc(S)cc12 + [H]	111.6
C-H	C=Cc1cccc2ccc(S)[c]c12 + [H]	111.9
C-H	C=Cc1[c]ccc2ccc(S)cc12 + [H]	112.7
C-H	C=Cc1c[c]cc2ccc(S)cc12 + [H]	112.9
C-H	C=Cc1cccc2c[c]c(S)cc12 + [H]	113.0
C-H	C=Cc1cccc2[c]cc(S)cc12 + [H]	113.0
C-H	C=Cc1cc[c]c2ccc(S)cc12 + [H]	113.3
C-C	[CH]=C + Sc1ccc2ccc[c]c2c1	115.0

C=Cc1cccc2ccc([N+](=O)[O-])cc12:

bond	radicals formed	bond dissociation enthalpy (kcal/mol)
C-N	C=Cc1cccc2cc[c]cc12 + O=[N+][O-]	74.0
C-H	C=[C]c1cccc2ccc([N+](=O)[O-])cc12 + [H]	99.0
C-H	[CH]=Cc1cccc2ccc([N+](=O)[O-])cc12 + [H]	111.6
C-H	C=Cc1c[c]cc2ccc([N+](=O)[O-])cc12 + [H]	112.9
C-H	C=Cc1[c]ccc2ccc([N+](=O)[O-])cc12 + [H]	113.0
C-H	C=Cc1cccc2[c]cc([N+](=O)[O-])cc12 + [H]	113.7
C-H	C=Cc1cc[c]c2ccc([N+](=O)[O-])cc12 + [H]	113.7
C-H	C=Cc1cccc2ccc([N+](=O)[O-])[c]c12 + [H]	114.5
C-C	[CH]=C + O=[N+]([O-])c1ccc2ccc[c]c2c1	115.6
C-H	C=Cc1cccc2c[c]c([N+](=O)[O-])cc12 + [H]	115.7

CC(=O)Nc1ccc2cccc(C(=O)O)c2c1:

bond	radicals formed	bond dissociation enthalpy (kcal/mol)
C-N	C[C]=O + [NH]c1ccc2cccc(C(=O)O)c2c1	82.5
C-C	[CH3] + O=[C]Nc1ccc2cccc(C(=O)O)c2c1	88.1
N-H	CC(=O)[N]c1ccc2cccc(C(=O)O)c2c1 + [H]	96.5
C-H	[CH2]C(=O)Nc1ccc2cccc(C(=O)O)c2c1 + [H]	97.9
C-C	CC(=O)Nc1ccc2ccc[c]c2c1 + O=[C]O	105.8
C-O	CC(=O)Nc1ccc2cccc([C]=O)c2c1 + [OH]	107.5
O-H	CC(=O)Nc1ccc2cccc(C([O])=O)c2c1 + [H]	108.5
C-N	CC([NH])=O + O=C(O)c1cccc2cc[c]cc12	110.8
C-H	CC(=O)Nc1[c]c2c(C(=O)O)cccc2cc1 + [H]	112.6
C-H	CC(=O)Nc1ccc2cc[c]c(C(=O)O)c2c1 + [H]	113.0
C-H	CC(=O)Nc1ccc2[c]ccc(C(=O)O)c2c1 + [H]	113.0
C-H	CC(=O)Nc1c[c]c2cccc(C(=O)O)c2c1 + [H]	113.1
C-H	CC(=O)Nc1[c]cc2cccc(C(=O)O)c2c1 + [H]	113.4
C-H	CC(=O)Nc1ccc2c[c]cc(C(=O)O)c2c1 + [H]	113.5